Bond lengths and angles, calculated (gas phase, atoms numbered as in the SMILES, hydrogens last)

**C#C[C@H](F)CC(=C)C**

{"bond": "C1#C2", "length_angstrom": 1.204}
{"bond": "C2-C3", "length_angstrom": 1.462}
{"bond": "C3-F4", "length_angstrom": 1.392}
{"bond": "C3-C5", "length_angstrom": 1.523}
{"bond": "C5-C6", "length_angstrom": 1.506}
{"bond": "C6=C7", "length_angstrom": 1.335}
{"bond": "C6-C8", "length_angstrom": 1.499}
{"bond": "C1-H9", "length_angstrom": 1.062}
{"bond": "C3-H10", "length_angstrom": 1.090}
{"bond": "C5-H11", "length_angstrom": 1.091}
{"bond": "C5-H12", "length_angstrom": 1.090}
{"bond": "C7-H13", "length_angstrom": 1.081}
{"bond": "C7-H14", "length_angstrom": 1.082}
{"bond": "C8-H15", "length_angstrom": 1.089}
{"bond": "C8-H16", "length_angstrom": 1.091}
{"bond": "C8-H17", "length_angstrom": 1.088}

{"angle": "C1-C2-C3", "value_degrees": 178.4}
{"angle": "C2-C3-F4", "value_degrees": 108.9}
{"angle": "C2-C3-C5", "value_degrees": 112.0}
{"angle": "F4-C3-C5", "value_degrees": 109.6}
{"angle": "C3-C5-C6", "value_degrees": 113.0}
{"angle": "C5-C6-C7", "value_degrees": 120.3}
{"angle": "C5-C6-C8", "value_degrees": 117.4}
{"angle": "C7-C6-C8", "value_degrees": 122.3}

**CNN(c1cnc(/C=N/O)o1)[C@H](C)CN**

{"bond": "C1-N2", "length_angstrom": 1.453}
{"bond": "N2-N3", "length_angstrom": 1.421}
{"bond": "N3-C4", "length_angstrom": 1.376}
{"bond": "C4:C5", "length_angstrom": 1.363}
{"bond": "C5:N6", "length_angstrom": 1.388}
{"bond": "N6:C7", "length_angstrom": 1.293}
{"bond": "C7-C8", "length_angstrom": 1.442}
{"bond": "C8=N9", "length_angstrom": 1.279}
{"bond": "N9-O10", "length_angstrom": 1.396}
{"bond": "C7:O11", "length_angstrom": 1.365}
{"bond": "N3-C12", "length_angstrom": 1.480}
{"bond": "C12-C13", "length_angstrom": 1.520}
{"bond": "C12-C14", "length_angstrom": 1.526}
{"bond": "C14-N15", "length_angstrom": 1.466}
{"bond": "O11:C4", "length_angstrom": 1.361}
{"bond": "C1-H16", "length_angstrom": 1.087}
{"bond": "C1-H17", "length_angstrom": 1.095}
{"bond": "C1-H18", "length_angstrom": 1.088}
{"bond": "N2-H19", "length_angstrom": 1.016}
{"bond": "C5-H20", "length_angstrom": 1.072}
{"bond": "C8-H21", "length_angstrom": 1.084}
{"bond": "O10-H22", "length_angstrom": 0.959}
{"bond": "C12-H23", "length_angstrom": 1.091}
{"bond": "C13-H24", "length_angstrom": 1.087}
{"bond": "C13-H25", "length_angstrom": 1.088}
{"bond": "C13-H26", "length_angstrom": 1.090}
{"bond": "C14-H27", "length_angstrom": 1.094}
{"bond": "C14-H28", "length_angstrom": 1.090}
{"bond": "N15-H29", "length_angstrom": 1.014}
{"bond": "N15-H30", "length_angstrom": 1.010}

{"angle": "C1-N2-N3", "value_degrees": 110.3}
{"angle": "N2-N3-C4", "value_degrees": 109.9}
{"angle": "N2-N3-C12", "value_degrees": 115.7}
{"angle": "C4-N3-C12", "value_degrees": 118.8}
{"angle": "N3-C4-C5", "value_degrees": 134.6}
{"angle": "N3-C4-O11", "value_degrees": 116.9}
{"angle": "C5-C4-O11", "value_degrees": 108.5}
{"angle": "C4-C5-N6", "value_degrees": 108.3}
{"angle": "C5-N6-C7", "value_degrees": 105.0}
{"angle": "N6-C7-C8", "value_degrees": 126.4}
{"angle": "N6-C7-O11", "value_degrees": 114.0}
{"angle": "C8-C7-O11", "value_degrees": 119.5}
{"angle": "C7-C8-N9", "value_degrees": 120.6}
{"angle": "C8-N9-O10", "value_degrees": 109.9}

**CNN(c1cnc(/C=N\O)o1)[C@H](C)CN**

{"bond": "C1-N2", "length_angstrom": 1.456}
{"bond": "N2-N3", "length_angstrom": 1.414}
{"bond": "N3-C4", "length_angstrom": 1.375}
{"bond": "C4:C5", "length_angstrom": 1.366}
{"bond": "C5:N6", "length_angstrom": 1.381}
{"bond": "N6:C7", "length_angstrom": 1.298}
{"bond": "C7-C8", "length_angstrom": 1.445}
{"bond": "C8=N9", "length_angstrom": 1.282}
{"bond": "N9-O10", "length_angstrom": 1.397}
{"bond": "C7:O11", "length_angstrom": 1.365}
{"bond": "N3-C12", "length_angstrom": 1.476}
{"bond": "C12-C13", "length_angstrom": 1.521}
{"bond": "C12-C14", "length_angstrom": 1.525}
{"bond": "C14-N15", "length_angstrom": 1.462}
{"bond": "O11:C4", "length_angstrom": 1.356}
{"bond": "C1-H16", "length_angstrom": 1.093}
{"bond": "C1-H17", "length_angstrom": 1.087}
{"bond": "C1-H18", "length_angstrom": 1.089}
{"bond": "N2-H19", "length_angstrom": 1.016}
{"bond": "C5-H20", "length_angstrom": 1.073}
{"bond": "C8-H21", "length_angstrom": 1.080}
{"bond": "O10-H22", "length_angstrom": 0.960}
{"bond": "C12-H23", "length_angstrom": 1.090}
{"bond": "C13-H24", "length_angstrom": 1.088}
{"bond": "C13-H25", "length_angstrom": 1.088}
{"bond": "C13-H26", "length_angstrom": 1.090}
{"bond": "C14-H27", "length_angstrom": 1.091}
{"bond": "C14-H28", "length_angstrom": 1.096}
{"bond": "N15-H29", "length_angstrom": 1.012}
{"bond": "N15-H30", "length_angstrom": 1.010}

{"angle": "C1-N2-N3", "value_degrees": 111.6}
{"angle": "N2-N3-C4", "value_degrees": 113.4}
{"angle": "N2-N3-C12", "value_degrees": 113.0}
{"angle": "C4-N3-C12", "value_degrees": 118.5}
{"angle": "N3-C4-C5", "value_degrees": 134.5}
{"angle": "N3-C4-O11", "value_degrees": 117.2}
{"angle": "C5-C4-O11", "value_degrees": 108.2}
{"angle": "C4-C5-N6", "value_degrees": 108.5}
{"angle": "C5-N6-C7", "value_degrees": 105.1}
{"angle": "N6-C7-C8", "value_degrees": 124.4}
{"angle": "N6-C7-O11", "value_degrees": 113.5}
{"angle": "C8-C7-O11", "value_degrees": 122.1}
{"angle": "C7-C8-N9", "value_degrees": 131.0}
{"angle": "C8-N9-O10", "value_degrees": 112.8}